## Geometry (computed, isolated molecules, Å, at the energy minimum)

24
C7H16O
H 1.29 3.24 0.30
H -3.28 -1.38 -0.75
O -0.10 -2.14 -1.54
H -2.46 -1.12 -2.30
C 0.84 1.24 1.02
C 1.02 2.26 -0.10
C -0.78 -0.24 -0.30
H 0.11 2.38 -0.69
H -2.72 -2.76 -1.69
C 0.52 -0.15 0.47
H 1.81 1.95 -0.78
C 2.10 1.19 1.88
H 2.96 0.88 1.28
H 1.99 0.48 2.70
H -0.31 -3.03 -1.80
H 0.48 -0.85 1.31
H -1.18 -2.28 0.22
H 2.32 2.16 2.31
H 1.35 -0.49 -0.17
C -2.48 -1.74 -1.40
C -1.14 -1.66 -0.69
H -1.60 0.17 0.30
H -0.73 0.35 -1.22
H 0.00 1.56 1.65
SMILES: CC(C)CC[C@@H](C)O

20
C6H11NO2
C -0.82 1.74 -0.96
H -0.21 -2.74 -0.83
H -1.07 -0.63 0.22
H -1.17 1.87 1.06
H 1.35 -1.01 2.05
H -0.43 -2.97 0.91
C 0.46 -0.47 1.66
C -0.02 -0.92 0.30
O -1.32 1.70 -2.07
N -1.52 2.11 0.14
O -0.02 0.44 2.29
H -2.51 2.25 0.03
H 1.85 -0.42 -0.66
H 0.48 -0.54 -1.74
H 1.21 1.80 -1.53
C 0.62 1.35 -0.72
H 1.19 -2.72 0.25
H 0.98 1.75 0.22
C 0.14 -2.43 0.15
C 0.79 -0.17 -0.77
SMILES: C[C@@H](C=O)CCC(N)=O

17
C5H9BrO2
O 2.01 -0.59 -0.39
C -0.63 -1.93 0.62
C -0.80 -0.78 -0.34
C -0.10 0.51 0.07
H -1.86 -0.57 -0.47
Br -1.43 -1.55 2.36
C 1.40 0.32 0.11
H -1.14 -2.83 0.27
C -0.43 1.65 -0.90
H -0.42 0.80 1.07
H -0.12 1.39 -1.91
O 2.01 1.32 0.77
H 2.96 1.14 0.72
H -0.41 -1.10 -1.30
H 0.07 2.57 -0.60
H -1.50 1.82 -0.91
H 0.41 -2.16 0.82
SMILES: C[C@@H](CCBr)C(=O)O

22
C6H14BrN
H -1.27 -2.14 0.18
N 0.56 0.68 -0.27
H 2.20 1.96 -0.25
H -0.56 -2.55 -2.20
H 2.40 0.49 0.71
H -1.65 -0.81 -0.89
H -0.44 0.79 2.29
H -0.74 2.32 0.13
H 1.40 1.83 1.32
C -0.06 -0.40 0.51
H -1.87 0.51 1.29
Br 1.38 -3.15 -0.80
H -1.22 -0.79 2.28
H -1.21 1.27 -1.22
H 0.15 2.37 -1.40
C 1.69 1.27 0.42
C -0.82 -1.35 -0.41
H 0.77 -0.97 0.93
C 0.02 -1.94 -1.52
C -0.95 0.06 1.66
C -0.36 1.71 -0.70
H 0.57 -1.17 -2.05
SMILES: C[C@@H](CCBr)N(C)C

16
C4H8BrNO2
C 0.64 0.68 -0.30
C -0.20 -0.57 -0.15
N -1.26 -0.33 0.90
O -1.92 0.70 0.80
H -1.53 -0.14 -1.79
H -1.52 -1.84 -1.29
H 1.39 0.48 -1.07
O -1.40 -1.17 1.77
H 0.64 1.25 1.80
H 0.00 1.49 -0.64
H -0.16 -1.18 -2.20
H 1.89 2.04 0.82
H 0.38 -1.40 0.25
C -0.91 -0.96 -1.44
C 1.33 1.12 0.97
Br 2.64 -0.19 1.57
SMILES: C[C@@H](CCBr)[N+](=O)[O-]